Computed molecules in contact (isolated molecules, best geometry found, against the relaxed molecules far apart, ±0.4 kJ/mol)

| pair | binding energy (kJ/mol) |
| --- | --- |
| NCC[P@@H]CO with tetrahydrofuran, C1CCOC1 | 11.1 |
| O=C(C[SiH3])NO with acetylene, C#C | 17.5 |
| N/N=C/C(=O)O with fluoroform, FC(F)F | 22.1 |
| N[C@@H](O)CCF with acetamide, CC(N)=O | 44.6 |
| FCC[C@@H]1CO1 with pyridine, c1ccncc1 | 16.9 |
| C[C@@H](F)N=O with dimethyl ether, COC | 20.7 |
| NC(=S)NCF with aniline, Nc1ccccc1 | 42.2 |
| methylamine, CN with dimethyl sulfide, CSC | 17.7 |
| NC[C@@H]1CO1 with ethane, CC | 7.5 |
| N#CCCN with trimethylamine, CN(C)C | 23.0 |
| O/C=C/C=N/S with pyrrole, c1cc[nH]c1 | 22.9 |
| OC[C@@H](O)Cl with ethylene, C=C | 13.2 |

17
O=C(C[SiH3])NO and C#C, binding energy 17.5 kJ/mol
O 1.68 -0.45 -1.35
C 0.83 -0.13 -0.53
C 0.87 1.12 0.28
Si 2.43 1.19 1.34
N -0.18 -1.00 -0.23
O -0.28 -2.09 -1.10
H 0.89 1.97 -0.41
H -0.01 1.21 0.92
H 2.33 2.36 2.23
H 2.51 -0.04 2.15
H 3.62 1.31 0.48
H -1.10 -0.63 -0.02
H 0.51 -1.95 -1.66
C -3.27 -1.15 -0.86
C -3.79 -0.29 -0.19
H -2.77 -1.89 -1.43
H -4.28 0.46 0.39

15
N/N=C/C(=O)O and FC(F)F, binding energy 22.1 kJ/mol
N -1.99 -0.27 -2.14
N -0.65 -0.14 -2.01
C -0.12 -0.31 -0.86
C 1.36 -0.22 -0.76
O 1.94 -0.33 0.29
O 2.00 -0.02 -1.91
H -2.33 0.22 -2.95
H -2.52 -0.09 -1.30
H -0.68 -0.50 0.05
H 1.33 0.03 -2.61
F -0.09 1.35 2.14
C 0.40 0.32 2.83
F 0.35 0.61 4.12
F -0.41 -0.73 2.61
H 1.41 0.09 2.51